Effects of one substituent, computed (gas phase, 298.15 K, from a machine-learned potential, ±3 kJ/mol)

**Bond dissociation enthalpy**

substituent     molecule                    product                             bond dissociation enthalpy (kJ/mol)
carboxy         O=C(O)N1CCN(C2CC2)CC1       O=C(O)N1[CH]CN(C2CC2)CC1 + [H]      371
ethyl           CCN1CCN(C2CC2)CC1           CCN1[CH]CN(C2CC2)CC1 + [H]          390
benzyl          c1ccc(CN2CCN(C3CC3)CC2)cc1  [CH]1CN(C2CC2)CCN1Cc1ccccc1 + [H]   390
methylsulfonyl  CS(=O)(=O)N1CCN(C2CC2)CC1   CS(=O)(=O)N1[CH]CN(C2CC2)CC1 + [H]  400
hydroxy         ON1CCN(C2CC2)CC1            ON1[CH]CN(C2CC2)CC1 + [H]           403

substituent     molecule                              product                                       bond dissociation enthalpy (kJ/mol)
aminomethyl     CC(=O)Nc1cccc(C(=O)OCCN)c1            CC(=O)Nc1c[c]cc(C(=O)OCCN)c1 + [H]            472
formyl          CC(=O)Nc1cccc(C(=O)OCC=O)c1           CC(=O)Nc1c[c]cc(C(=O)OCC=O)c1 + [H]           472
methylsulfonyl  CC(=O)Nc1cccc(C(=O)OCS(C)(=O)=O)c1    CC(=O)Nc1c[c]cc(C(=O)OCS(C)(=O)=O)c1 + [H]    472
carboxy         CC(=O)Nc1cccc(C(=O)OCC(=O)O)c1        CC(=O)Nc1c[c]cc(C(=O)OCC(=O)O)c1 + [H]        473
nitro           CC(=O)Nc1cccc(C(=O)OC[N+](=O)[O-])c1  CC(=O)Nc1c[c]cc(C(=O)OC[N+](=O)[O-])c1 + [H]  473

**Hydrogenation of the C=O bond with [H][H]**

substituent    molecule                    product                    reaction enthalpy (kJ/mol)
fluoro         O=C(CF)Cc1ccccc1            OC(CF)Cc1ccccc1            -75
azido          [N-]=[N+]=NCC(=O)Cc1ccccc1  [N-]=[N+]=NCC(O)Cc1ccccc1  -74
mercapto       O=C(CS)Cc1ccccc1            OC(CS)Cc1ccccc1            -71
methylthio     CSCC(=O)Cc1ccccc1           CSCC(O)Cc1ccccc1           -67
carboxymethyl  O=C(O)CCC(=O)Cc1ccccc1      O=C(O)CCC(O)Cc1ccccc1      -54